## Geometry of CC(C)N(C(=O)c1nncs1)c1cn[nH]n1, C8H10N6OS (calculated, gas phase, Å, at the energy minimum)

Rotational constants (GHz): 0.735, 0.414, 0.299

26
CC(C)N(C(=O)c1nncs1)c1cn[nH]n1 C8H10N6OS
C 0.1768 -0.7909 -2.6966
C 1.0112 -0.0431 -1.6725
C 1.1453 1.4338 -2.0074
N 0.4496 -0.2127 -0.3129
C 1.3339 -0.1958 0.7245
O 2.5402 -0.0910 0.5735
C 0.8185 -0.3589 2.1193
N -0.3568 -0.7656 2.5026
N -0.4627 -0.8535 3.8611
C 0.6475 -0.5033 4.4508
S 1.9203 -0.0534 3.4057
C -0.9233 0.0146 -0.1206
C -2.0037 -0.8576 -0.2956
N -3.1198 -0.2108 0.0213
N -2.6829 0.9906 0.3650
N -1.3822 1.1959 0.2894
H 0.6777 -0.7422 -3.6620
H -0.8128 -0.3494 -2.8098
H 0.0627 -1.8391 -2.4238
H 2.0011 -0.4894 -1.6182
H 0.1687 1.9180 -1.9974
H 1.7900 1.9311 -1.2855
H 1.5795 1.5518 -2.9997
H 0.7493 -0.5040 5.5239
H -2.0165 -1.8862 -0.6049
H -3.3119 1.7110 0.6697